## Calculated tautomers (isolated molecules, 298.15 K, ±0.02 eV)

tautomer A: tautomer B; ΔH (A to B) (eV); ΔG (A to B) (eV)
NC(=Cc1ccc(Cl)cc1)C(O)O: NC(Cc1ccc(Cl)cc1)C(=O)O; -0.853; -0.830
N=C(Cc1ccc(Cl)cc1)C(O)O: NC(Cc1ccc(Cl)cc1)C(=O)O; -0.862; -0.831
NC(Cc1ccc(Cl)cc1)=C(O)O: NC(Cc1ccc(Cl)cc1)C(=O)O; -0.904; -0.871
Nc1ccc(C=C(S)C(O)O)cc1: Nc1ccc(CC(S)C(=O)O)cc1; -0.995; -1.006
Nc1ccc(CC(S)=C(O)O)cc1: Nc1ccc(CC(S)C(=O)O)cc1; -0.840; -0.845
Nc1ccc(CC(=S)C(O)O)cc1: Nc1ccc(CC(S)C(=O)O)cc1; -1.060; -1.062
OCCC(=C(O)O)C(F)(F)F: O=C(O)C(CCO)C(F)(F)F; -0.815; -0.827
OCCC(Cc1ccccc1)=C(O)O: O=C(O)C(CCO)Cc1ccccc1; -0.873; -0.884